Computed conformers (gas phase, atoms numbered as in the SMILES, hydrogens last, machine-learned potential, ±0.4 kJ/mol)

CCCNc1cccc(F)c1:

conformer	shape	energy above the lowest (kJ/mol)
1	C1-C2-C3-N4 180°; C2-C3-N4-C5 175°; C3-N4-C5-C6 -165°	0.00
2	C1-C2-C3-N4 65°; C2-C3-N4-C5 178°; C3-N4-C5-C6 -163°	1.18
3	C1-C2-C3-N4 -178°; C2-C3-N4-C5 66°; C3-N4-C5-C6 -160°	1.26
4	C1-C2-C3-N4 61°; C2-C3-N4-C5 64°; C3-N4-C5-C6 22°	1.59
5	C1-C2-C3-N4 -64°; C2-C3-N4-C5 -89°; C3-N4-C5-C6 -167°	2.51

CCCNc1cccc(NC(C)=O)c1:

conformer	shape	energy above the lowest (kJ/mol)
1	C1-C2-C3-N4 -180°; C2-C3-N4-C5 175°; C3-N4-C5-C6 18°; C8-C9-N10-C11 -174°; C9-N10-C11-C12 176°	0.00
2	C1-C2-C3-N4 -178°; C2-C3-N4-C5 65°; C3-N4-C5-C6 24°; C8-C9-N10-C11 -178°; C9-N10-C11-C12 -178°	1.16
3	C1-C2-C3-N4 -66°; C2-C3-N4-C5 175°; C3-N4-C5-C6 17°; C8-C9-N10-C11 -176°; C9-N10-C11-C12 179°	2.00
4	C1-C2-C3-N4 64°; C2-C3-N4-C5 89°; C3-N4-C5-C6 -15°; C8-C9-N10-C11 176°; C9-N10-C11-C12 -176°	2.29
5	C1-C2-C3-N4 -178°; C2-C3-N4-C5 88°; C3-N4-C5-C6 -15°; C8-C9-N10-C11 177°; C9-N10-C11-C12 -178°	2.40